# Calculated proton affinities (gas phase, 298.15 K, ±1.5 kJ/mol)

## NCCN

{"ion_formed": "NCC[NH3+]", "atom": "N", "proton_affinity_kj_per_mol": 948}

## NCCl

{"ion_formed": "[NH3+]CCl", "atom": "N", "proton_affinity_kj_per_mol": 839}